Computed reaction thermochemistry (isolated molecules, 298.15 K, ±0.6 kcal/mol):

| reaction | type | reaction enthalpy (kcal/mol) | ΔG (kcal/mol) |
| --- | --- | --- | --- |
| CC(=O)C(=O)CP(C)C + CO (methanol) -> COC(O)(CP(C)C)C(C)=O | addition of methanol to the carbonyl group | -8.0 | 5.3 |
| CC(=O)C(=O)CP(C)C + CN (methylamine) -> CN=C(CP(C)C)C(C)=O + O (water) | imine formation with methylamine | -4.1 | -3.0 |
| CC(=O)C(=O)CP(C)C + NO (hydroxylamine) -> CC(=NO)C(=O)CP(C)C + O (water) | oxime formation | -14.6 | -12.9 |
| CC(=O)C(=O)CP(C)C + [H][H] (hydrogen) -> CC(=O)C(O)CP(C)C | hydrogenation of the C=O bond | -17.5 | -8.5 |
| CC(=O)C(=O)CP(C)C + [H][H] (hydrogen) -> CC(O)C(=O)CP(C)C | hydrogenation of the C=O bond | -18.3 | -9.0 |
| CC(=O)C(=O)CP(C)C + O (water) -> CC(=O)C(O)(O)CP(C)C | hydration of the carbonyl group | -7.3 | 4.2 |
| CC(=O)C(=O)CP(C)C + ClCl (chlorine) -> CP(C)CC(=O)C(=O)CCl + Cl (hydrogen chloride) | chlorination of a saturated carbon | -23.7 | -22.8 |
| CC(=O)C(=O)CP(C)C + CN (methylamine) -> CN=C(C)C(=O)CP(C)C + O (water) | imine formation with methylamine | -4.3 | -3.3 |
| CC(C)CC(C=O)N=O + OO (hydrogen peroxide) -> CC(C)CC(N=O)C(=O)O + O (water) | oxidation of the C(=O)-H group with hydrogen peroxide | -87.2 | -85.6 |
| CC(C)CC(C=O)N=O + ClCl (chlorine) -> CC(C)(Cl)CC(C=O)N=O + Cl (hydrogen chloride) | chlorination of a saturated carbon | -33.5 | -32.0 |
| CC(C)CC(C=O)N=O + NO (hydroxylamine) -> CC(C)CC(C=NO)N=O + O (water) | oxime formation | -14.6 | -13.1 |
| CC(C)CC(C=O)N=O + C#N (hydrogen cyanide) -> CC(C)CC(N=O)C(O)C#N | addition of hydrogen cyanide to the carbonyl group | -13.7 | -1.9 |
| CC(C)CC(C=O)N=O + CN (methylamine) -> CN=CC(CC(C)C)N=O + O (water) | imine formation with methylamine | -7.0 | -5.5 |
| CC(C)CC(C=O)N=O + CO (methanol) -> COC(O)C(CC(C)C)N=O | addition of methanol to the carbonyl group | -14.5 | -1.1 |
| CC(C)CC(C=O)N=O + C (methane) -> CCC (propane) + CCC(C=O)N=O | exchange of groups with methane | 4.5 | 2.4 |
| CC(C)CC(C=O)N=O + ClCl (chlorine) -> CC(C)C(Cl)C(C=O)N=O + Cl (hydrogen chloride) | chlorination of a saturated carbon | -27.9 | -27.1 |
| c1ncc2c(n1)NC2 + ClCl (chlorine) -> Clc1ncnc2c1CN2 + Cl (hydrogen chloride) | chlorination of the aromatic ring | -31.1 | -30.7 |
| c1ncc2c(n1)NC2 + O[N+](=O)[O-] (nitric acid) -> O=[N+]([O-])c1ncnc2c1CN2 + O (water) | nitration of the aromatic ring with nitric acid | -28.0 | -26.9 |
| c1ncc2c(n1)NC2 + ClCl (chlorine) -> ClC1Nc2ncncc21 + Cl (hydrogen chloride) | chlorination of a saturated carbon | -28.4 | -28.1 |
| c1ncc2c(n1)NC2 + O[N+](=O)[O-] (nitric acid) -> O=[N+]([O-])c1ncc2c(n1)NC2 + O (water) | nitration of the aromatic ring with nitric acid | -25.1 | -23.9 |
| c1ncc2c(n1)NC2 + ClCl (chlorine) -> Clc1ncc2c(n1)NC2 + Cl (hydrogen chloride) | chlorination of the aromatic ring | -29.9 | -29.4 |
| COCc1ccno1 + O[N+](=O)[O-] (nitric acid) -> COCc1cc([N+](=O)[O-])no1 + O (water) | nitration of the aromatic ring with nitric acid | -21.8 | -20.7 |
| COCc1ccno1 + ClCl (chlorine) -> COCc1cc(Cl)no1 + Cl (hydrogen chloride) | chlorination of the aromatic ring | -26.4 | -25.9 |
| COCc1ccno1 + ClCl (chlorine) -> COC(Cl)c1ccno1 + Cl (hydrogen chloride) | chlorination of a saturated carbon | -31.1 | -30.1 |
| COCc1ccno1 + C (methane) -> COC (dimethyl ether) + Cc1ccno1 | exchange of groups with methane | 2.1 | 0.7 |
| COCc1ccno1 + ClCl (chlorine) -> ClCOCc1ccno1 + Cl (hydrogen chloride) | chlorination of a saturated carbon | -32.0 | -30.8 |
| COCc1ccno1 + ClCl (chlorine) -> COCc1oncc1Cl + Cl (hydrogen chloride) | chlorination of the aromatic ring | -24.6 | -23.7 |
| COCc1ccno1 + O[N+](=O)[O-] (nitric acid) -> COCc1oncc1[N+](=O)[O-] + O (water) | nitration of the aromatic ring with nitric acid | -24.2 | -22.3 |